A distorted molecule: calculated positions (Å), displacements from the relaxed shape (Å), forces (meV/Å, ±9) and work on the way back, half of force times distance (meV); atoms in the order of the SMILES, hydrogens last

# CP(C)C[C@H](N=O)c1ccc(F)cc1

27
positions, displacements, forces, work
C 0.052 0.426 2.022 0.013 -0.026 -0.005 359 -2025 -3861 -38
P -0.581 1.751 1.017 0.044 -0.038 0.062 -3097 -873 -1004 83
C -2.225 2.045 2.013 -0.123 -0.182 0.058 11326 13171 -1753 1946
C -1.552 0.709 -0.364 -0.041 -0.097 -0.019 5490 5112 -742 353
C -0.559 0.494 -1.525 0.058 0.054 0.005 -2193 -170 -1689 72
N -1.487 -0.143 -2.490 0.018 0.132 0.017 -927 -3249 604 218
O -1.813 0.399 -3.496 -0.034 0.009 -0.023 414 1459 -525 -6
C 0.483 -0.519 -1.198 -0.029 -0.040 -0.037 2137 2476 465 89
C 1.866 -0.006 -1.233 0.040 0.014 -0.032 -11460 8321 -4098 105
C 2.690 -0.768 -0.878 -0.190 0.069 -0.074 16571 -8845 4776 2056
C 2.507 -2.109 -0.422 -0.085 0.012 -0.040 7622 249 118 325
F 3.629 -3.026 -0.106 0.027 -0.107 -0.107 -1779 2708 -906 120
C 1.386 -2.611 -0.216 0.086 0.006 0.130 -4911 9031 -2973 377
C 0.288 -1.718 -0.601 0.029 0.067 0.135 1118 -488 -1031 70
H -0.603 -0.344 2.261 0.106 -0.027 0.034 -1580 -1274 200 63
H 0.937 -0.061 1.648 0.026 -0.051 0.079 520 245 -128 5
H 0.217 0.932 2.832 -0.132 0.035 -0.140 1582 2449 5093 418
H -2.794 1.399 2.217 -0.081 0.048 0.033 -7705 -9417 3272 -140
H -1.746 2.826 2.971 0.032 0.143 0.081 -1794 -2780 -2288 320
H -2.654 2.839 1.392 0.055 -0.116 -0.026 -435 -307 141 -4
H -1.967 -0.053 0.086 -0.017 0.043 -0.005 -1902 -4262 1786 80
H -2.208 1.426 -0.694 0.121 -0.008 0.012 -2055 1412 -724 134
H -0.339 1.404 -2.156 -0.095 0.061 -0.142 884 -339 1617 167
H 2.103 1.014 -1.531 0.074 0.025 -0.001 -373 -251 -57 17
H 3.917 -0.436 -0.840 0.014 0.058 -0.018 -3476 -961 -170 51
H 1.140 -3.437 0.025 0.015 0.193 0.042 -2492 -10527 3304 965
H -0.651 -2.122 -0.777 0.104 0.033 -0.064 -1843 -864 571 128

Sum of the work: 7975 meV. Energy above the relaxed shape: 7520 meV